Acidities of CC(=O)Oc1cccc(CCC(N)=O)c1 (calculated, isolated molecules, 298.15 K, from a machine-learned potential, ±3 kJ/mol)

| ion formed | atom | deprotonation enthalpy (kJ/mol) |
| --- | --- | --- |
| [CH2-]C(=O)Oc1cccc(CCC(N)=O)c1 | C | 1471 |
| CC(=O)Oc1cccc(CCC([NH-])=O)c1 | N | 1496 |
| CC(=O)Oc1cccc(C[CH-]C(N)=O)c1 | C | 1546 |